Calculated positions (Å), displacements from the relaxed shape (Å), forces (eV/Å, ±0.009) and work on the way back, half of force times distance (eV), distorted molecules. Atoms in the order of the SMILES, hydrogens last

## O=[N+]([O-])c1cccc([C@H]2CO2)c1

atom x y z dx dy dz Fx Fy Fz work
O1 -1.54 2.90 2.43 0.00 0.00 0.00 -0.01 0.02 0.01 0.00
N2 -1.02 1.79 2.41 0.00 0.00 0.00 0.02 -0.02 -0.01 0.00
O3 -0.86 1.08 3.38 0.00 0.00 0.00 -0.01 0.00 0.02 0.00
C4 -0.57 1.29 1.10 0.00 0.00 0.00 -0.03 0.03 -0.01 0.00
C5 -0.72 2.09 -0.02 0.00 0.00 0.00 -0.18 0.37 0.13 0.00
C6 -0.28 1.59 -1.24 0.00 0.00 0.00 -1.08 2.01 1.03 0.00
C7 0.26 0.37 -1.23 -0.03 0.04 0.09 2.23 -2.54 -5.89 0.35
C8 0.43 -0.46 -0.18 0.00 0.00 0.00 -0.18 -0.53 2.23 0.00
C9 1.01 -1.82 -0.27 0.00 0.00 0.00 0.02 0.05 -0.21 0.00
C10 0.52 -2.80 -1.24 0.00 0.00 0.00 0.01 0.03 0.00 0.00
O11 1.76 -2.13 -1.44 0.00 0.00 0.00 -0.02 -0.02 0.02 0.00
C12 0.00 0.03 1.05 0.00 0.00 0.00 0.02 -0.22 0.44 0.00
H13 -1.17 3.07 0.08 0.00 0.00 0.00 -0.02 0.02 0.05 0.00
H14 -0.38 2.20 -2.13 0.00 0.00 0.00 0.09 -0.18 -0.04 0.00
H15 0.65 -0.05 -2.27 0.00 0.00 0.00 -0.84 0.86 2.22 0.00
H16 1.45 -2.20 0.65 0.00 0.00 0.00 -0.02 0.05 -0.01 0.00
H17 0.59 -3.86 -1.03 0.00 0.00 0.00 0.01 0.00 0.00 0.00
H18 -0.28 -2.50 -1.91 0.00 0.00 0.00 0.00 0.01 -0.01 0.00
H19 0.11 -0.55 1.95 0.00 0.00 0.00 -0.02 0.04 0.04 0.00

Sum of the work: 0.35 eV. Energy above the relaxed shape: 0.38 eV

## CP(C)/C=C\C(=O)OCc1ccncc1

atom x y z dx dy dz Fx Fy Fz work
C1 3.49 -3.15 1.02 -0.09 -0.10 0.03 4.56 2.22 -1.38 0.34
P2 2.72 -1.90 -0.08 0.07 -0.02 0.00 -0.20 1.58 1.69 0.02
C3 2.54 -0.32 1.24 0.00 0.15 0.15 12.23 -6.85 -0.14 0.52
C4 1.08 -2.51 0.18 0.07 0.15 0.07 -5.05 -2.41 -0.56 0.38
C5 -0.25 -2.02 -0.27 -0.06 0.18 0.02 6.08 -9.59 5.82 0.99
C6 -0.29 -0.84 -0.93 0.06 0.06 0.03 -29.34 -24.27 9.49 1.47
O7 0.47 -0.29 -1.16 -0.07 -0.16 0.05 36.30 27.96 -10.46 3.77
O8 -1.47 -0.78 -1.32 0.17 -0.09 -0.04 -9.21 1.87 -3.25 0.80
C9 -1.92 0.44 -1.87 -0.01 -0.13 0.05 8.76 3.85 2.89 0.22
C10 -1.84 1.59 -0.73 0.17 -0.09 0.18 -5.32 -0.92 -2.52 0.64
C11 -3.13 1.81 -0.16 0.02 0.01 -0.05 -0.66 -0.75 2.26 0.07
C12 -3.29 2.79 0.88 -0.08 -0.04 0.06 4.37 1.78 -1.66 0.26
N13 -2.25 3.71 1.11 -0.03 0.00 0.10 0.41 -2.12 -2.90 0.15
C14 -1.12 3.56 0.15 0.02 -0.02 -0.10 -0.83 7.10 7.31 0.44
C15 -0.98 2.69 -0.75 0.00 0.10 -0.04 0.69 -6.54 -2.78 0.27
H16 4.62 -2.73 1.23 0.02 -0.05 0.13 -2.33 -0.96 -0.77 0.05
H17 3.68 -4.02 0.35 0.04 0.01 -0.16 -0.58 -0.11 1.31 0.12
H18 3.14 -3.12 2.01 0.00 0.05 0.03 -1.03 -1.12 0.84 0.02
H19 3.72 -0.03 1.19 0.17 0.06 -0.05 -3.31 -0.11 0.69 0.30
H20 1.94 0.18 0.80 0.01 -0.14 0.14 -7.31 7.36 -5.66 0.95
H21 2.18 -0.73 2.06 0.05 0.05 0.01 -1.02 -1.60 3.90 0.05
H22 0.96 -3.71 0.60 -0.06 -0.05 0.06 0.61 3.46 -1.12 0.14
H23 -0.84 -2.97 -0.15 0.24 -0.18 0.00 -0.75 2.12 -0.44 0.28
H24 -1.11 0.90 -2.59 0.01 0.12 0.05 -1.66 -1.47 0.59 0.08
H25 -2.80 0.38 -2.24 0.05 -0.05 0.19 -5.29 -0.69 -2.22 0.33
H26 -4.03 1.12 -0.21 -0.05 0.00 0.01 1.65 0.59 -0.43 0.04
H27 -4.14 2.93 1.49 -0.06 -0.01 0.04 -0.70 -0.10 0.34 -0.03
H28 -0.23 4.31 0.32 0.12 0.00 -0.10 -2.18 -1.21 -0.08 0.13
H29 -0.07 2.40 -1.22 0.00 -0.12 0.07 1.11 0.91 -0.76 0.08

Sum of the work: 12.87 eV. Energy above the relaxed shape: 11.80 eV